**Reaction thermochemistry (calculated, gas phase, 298.15 K, from a machine-learned potential, ±0.03 eV)**

reaction: ΔH (eV) | Gibbs energy of reaction (eV) | log10 K
- C=CCNC=CC1CC1 + hydrogen bromide (Br) ⇌ C=CCNC(Br)CC1CC1: -0.860 | -0.383 | 6.5